Computed tautomeric equilibria (isolated molecules, 298.15 K, ±0.6 kcal/mol)

tautomer A,tautomer B,ΔH (A to B) (kcal/mol),ΔG (A to B) (kcal/mol),B at equilibrium (%)
COc1c[nH]c(Cc2ccccc2)n1,COc1cnc(Cc2ccccc2)[nH]1,2.7,2.9,<1
COc1c[nH]c(Cc2ccccc2)n1,COC1=CNC(=Cc2ccccc2)N1,23.9,24.3,<1